**Reaction enthalpies from bond strengths, calculated (gas phase, 298.15 K, bond dissociation enthalpies in kcal/mol, from a machine-learned potential, ±0.5 kcal/mol)**

O=C(O)CC(=O)C1CC1 + N -> NC(=O)CC(=O)C1CC1 + O
Broken: C-O in O=C(O)CC(=O)C1CC1 110.0, N-H in N 107.2
Formed: C-N in NC(=O)CC(=O)C1CC1 101.4, O-H in O 118.6
ΔH = 217.2 - 220.0 = -2.8 kcal/mol

O=C(O)CC(=O)CC(=O)CCl + BrBr -> O=C(CCl)CBr + O=C(O)CC(=O)Br
Broken: C-C in O=C(O)CC(=O)CC(=O)CCl 78.3, Br-Br in BrBr 46.0
Formed: C-Br in O=C(CCl)CBr 61.7, C-Br in O=C(O)CC(=O)Br 68.2
ΔH = 124.3 - 129.9 = -5.6 kcal/mol

O=C(O)CC(=O)Cl + Cl -> O=C(Cl)CCl + O=CO
Broken: C-C in O=C(O)CC(=O)Cl 84.1, Cl-H in Cl 103.0
Formed: C-Cl in O=C(Cl)CCl 75.3, C-H in O=CO 98.4
ΔH = 187.1 - 173.7 = 13.4 kcal/mol

O=C(O)CC(=O)O + O -> O=C(O)C(O)C(=O)O + [H][H]
Broken: C-H in O=C(O)CC(=O)O 93.3, O-H in O 118.6
Formed: C-O in O=C(O)C(O)C(=O)O 89.4, H-H in [H][H] 104.1
ΔH = 211.9 - 193.5 = 18.4 kcal/mol

O=C(O)CC(=O)OC(F)(F)F + O -> O=C(O)CO + O=COC(F)(F)F
Broken: C-C in O=C(O)CC(=O)OC(F)(F)F 86.2, O-H in O 118.6
Formed: C-O in O=C(O)CO 90.6, C-H in O=COC(F)(F)F 98.5
ΔH = 204.8 - 189.1 = 15.7 kcal/mol

O=C(O)CC(=O)c1ccncc1 + CCl -> CC(=O)c1ccncc1 + O=C(O)CCl
Broken: C-C in O=C(O)CC(=O)c1ccncc1 78.8, C-Cl in CCl 83.6
Formed: C-C in CC(=O)c1ccncc1 86.0, C-Cl in O=C(O)CCl 75.9
ΔH = 162.4 - 161.9 = 0.5 kcal/mol